**Vibrations of CN[C@@H]1CN[C@H]2CC[C@@H](O)CCC[C@H]2[C@@H]1C, C13H26N2O, calculated (isolated molecules, harmonic)**

Harmonic vibrations (cm^-1): 43, 76, 86, 112, 149, 167, 196, 199, 214, 231, 263, 267, 293, 305, 314, 326, 348, 373, 399, 419, 444, 468, 482, 548, 590, 625, 667, 683, 729, 764, 776, 795, 832, 852, 864, 912, 924, 938, 959, 975, 985, 1013, 1025, 1052, 1058, 1066, 1082, 1098, 1120, 1128, 1134, 1148, 1162, 1166, 1170, 1177, 1180, 1206, 1229, 1234, 1274, 1279, 1290, 1305, 1310, 1324, 1326, 1353, 1357, 1367, 1369, 1375, 1387, 1392, 1399, 1404, 1409, 1412, 1421, 1424, 1447, 1459, 1482, 1486, 1490, 1493, 1499, 1503, 1505, 1508, 1510, 1515, 1527, 1538, 2963, 2966, 2974, 2986, 3007, 3009, 3012, 3026, 3033, 3037, 3048, 3051, 3064, 3068, 3070, 3070, 3081, 3099, 3101, 3107, 3118, 3130, 3137, 3507, 3530, 3834
Zero-point energy: 244.8 kcal/mol
Entropy at 298.15 K (vibrations below 60 cm^-1 counted as 60): 520.8 J/(mol K)
Rotational constants (GHz): 1.064, 0.318, 0.290